Bond lengths and angles (computed, isolated molecules, atoms numbered as in the SMILES, hydrogens last)

CS(=O)(=O)[C@H]1CCCC[C@H]2NCNC[C@H]21:

bond: length (Å)
C1-S2: 1.770
S2=O3: 1.439
S2=O4: 1.438
S2-C5: 1.796
C5-C6: 1.536
C6-C7: 1.524
C7-C8: 1.528
C8-C9: 1.526
C9-C10: 1.528
C10-N11: 1.457
N11-C12: 1.453
C12-N13: 1.453
N13-C14: 1.451
C14-C15: 1.546
C15-C5: 1.548
C15-C10: 1.549

angle: value (degrees)
C1-S2-O3: 106.5
C1-S2-O4: 107.2
C1-S2-C5: 104.1
O3-S2-O4: 118.7
O3-S2-C5: 108.0
O4-S2-C5: 111.3
S2-C5-C6: 113.1
S2-C5-C15: 116.5
C6-C5-C15: 112.4
C5-C6-C7: 118.2
C6-C7-C8: 115.3
C7-C8-C9: 113.6
C8-C9-C10: 116.7
C9-C10-N11: 108.2

CS(=O)(=O)[C@H]1CCCC[C@@H]2NCNC[C@@H]12:

bond: length (Å)
C1-S2: 1.771
S2=O3: 1.437
S2=O4: 1.436
S2-C5: 1.791
C5-C6: 1.533
C6-C7: 1.530
C7-C8: 1.528
C8-C9: 1.529
C9-C10: 1.526
C10-N11: 1.462
N11-C12: 1.466
C12-N13: 1.441
N13-C14: 1.460
C14-C15: 1.538
C15-C5: 1.540
C15-C10: 1.535

angle: value (degrees)
C1-S2-O3: 106.9
C1-S2-O4: 107.7
C1-S2-C5: 103.8
O3-S2-O4: 119.9
O3-S2-C5: 107.9
O4-S2-C5: 109.5
S2-C5-C6: 111.6
S2-C5-C15: 110.3
C6-C5-C15: 116.4
C5-C6-C7: 111.2
C6-C7-C8: 116.0
C7-C8-C9: 116.2
C8-C9-C10: 112.2
C9-C10-N11: 111.6